# Bond lengths and angles, calculated (isolated molecules, atoms numbered as in the SMILES, hydrogens last)

## C[C@@H]1CCN(P(C)C)[C@H]2CCOCC[C@@H]12

| bond | length (Å) |
| --- | --- |
| C1-C2 | 1.524 |
| C2-C3 | 1.523 |
| C3-C4 | 1.517 |
| C4-N5 | 1.453 |
| N5-P6 | 1.699 |
| P6-C7 | 1.832 |
| P6-C8 | 1.843 |
| N5-C9 | 1.464 |
| C9-C10 | 1.539 |
| C10-C11 | 1.522 |
| C11-O12 | 1.411 |
| O12-C13 | 1.417 |
| C13-C14 | 1.524 |
| C14-C15 | 1.539 |
| C15-C2 | 1.535 |
| C15-C9 | 1.537 |

| angle | value (degrees) |
| --- | --- |
| C1-C2-C3 | 110.2 |
| C1-C2-C15 | 111.7 |
| C3-C2-C15 | 110.8 |
| C2-C3-C4 | 111.2 |
| C3-C4-N5 | 109.7 |
| C4-N5-P6 | 122.4 |
| C4-N5-C9 | 114.4 |
| P6-N5-C9 | 116.4 |
| N5-P6-C7 | 101.7 |
| N5-P6-C8 | 105.1 |
| C7-P6-C8 | 97.5 |
| N5-C9-C10 | 114.0 |
| N5-C9-C15 | 109.8 |
| C10-C9-C15 | 113.5 |

## O=[N+]([O-])c1ccc(CO/C=C/CF)cc1

| bond | length (Å) |
| --- | --- |
| O1=N2 | 1.222 |
| N2-O3 | 1.222 |
| N2-C4 | 1.469 |
| C4:C5 | 1.385 |
| C5:C6 | 1.389 |
| C6:C7 | 1.393 |
| C7-C8 | 1.508 |
| C8-O9 | 1.418 |
| O9-C10 | 1.353 |
| C10=C11 | 1.335 |
| C11-C12 | 1.484 |
| C12-F13 | 1.396 |
| C7:C14 | 1.394 |
| C14:C15 | 1.387 |
| C15:C4 | 1.386 |

| angle | value (degrees) |
| --- | --- |
| O1-N2-O3 | 124.8 |
| O1-N2-C4 | 117.6 |
| O3-N2-C4 | 117.6 |
| N2-C4-C5 | 118.8 |
| N2-C4-C15 | 118.8 |
| C5-C4-C15 | 122.4 |
| C4-C5-C6 | 118.3 |
| C5-C6-C7 | 120.7 |
| C6-C7-C8 | 119.9 |
| C6-C7-C14 | 119.6 |
| C8-C7-C14 | 120.4 |
| C7-C8-O9 | 113.2 |
| C8-O9-C10 | 116.5 |
| O9-C10-C11 | 128.2 |

## CC(=O)O[C@@H](Nc1ccc(N)cc1)C(=O)O

| bond | length (Å) |
| --- | --- |
| C1-C2 | 1.494 |
| C2=O3 | 1.207 |
| C2-O4 | 1.349 |
| O4-C5 | 1.429 |
| C5-N6 | 1.435 |
| N6-C7 | 1.427 |
| C7:C8 | 1.392 |
| C8:C9 | 1.387 |
| C9:C10 | 1.397 |
| C10-N11 | 1.398 |
| C10:C12 | 1.394 |
| C12:C13 | 1.389 |
| C5-C14 | 1.538 |
| C14=O15 | 1.195 |
| C14-O16 | 1.336 |
| C13:C7 | 1.390 |

| angle | value (degrees) |
| --- | --- |
| C1-C2-O3 | 125.8 |
| C1-C2-O4 | 111.3 |
| O3-C2-O4 | 122.9 |
| C2-O4-C5 | 115.2 |
| O4-C5-N6 | 116.0 |
| O4-C5-C14 | 109.9 |
| N6-C5-C14 | 111.0 |
| C5-N6-C7 | 116.1 |
| N6-C7-C8 | 120.3 |
| N6-C7-C13 | 120.8 |
| C8-C7-C13 | 118.9 |
| C7-C8-C9 | 120.5 |
| C8-C9-C10 | 120.8 |
| C9-C10-N11 | 120.6 |

## C#CCC=C=CC(F)(F)F

| bond | length (Å) |
| --- | --- |
| C1#C2 | 1.204 |
| C2-C3 | 1.463 |
| C3-C4 | 1.510 |
| C4=C5 | 1.304 |
| C5=C6 | 1.306 |
| C6-C7 | 1.494 |
| C7-F8 | 1.340 |
| C7-F9 | 1.340 |
| C7-F10 | 1.331 |

| angle | value (degrees) |
| --- | --- |
| C1-C2-C3 | 178.8 |
| C2-C3-C4 | 111.5 |
| C3-C4-C5 | 123.1 |
| C4-C5-C6 | 179.3 |
| C5-C6-C7 | 122.2 |
| C6-C7-F8 | 111.1 |
| C6-C7-F9 | 110.9 |
| C6-C7-F10 | 112.8 |
| F8-C7-F9 | 106.6 |
| F8-C7-F10 | 107.6 |
| F9-C7-F10 | 107.5 |